# Proton affinities, calculated (gas phase, 298.15 K, ±0.02 eV)

## N#Cc1ccoc1

ion formed,atom,proton affinity (eV)
[NH+]#Cc1ccoc1,N,8.284

## N#Cc1cocc1CN

ion formed,atom,proton affinity (eV)
N#Cc1cocc1C[NH3+],N,9.342
[NH+]#Cc1cocc1CN,N,8.621

## N#Cc1cocc1CO

ion formed,atom,proton affinity (eV)
[NH+]#Cc1cocc1CO,N,8.531
N#Cc1cocc1C[OH2+],O,8.064

## N#Cc1cocc1N

ion formed,atom,proton affinity (eV)
N#Cc1cocc1[NH3+],N,8.548
[NH+]#Cc1cocc1N,N,8.371

## NC(=O)c1cocc1N

ion formed,atom,proton affinity (eV)
NC(=[OH+])c1cocc1N,O,9.545
NC(=O)c1cocc1[NH3+],N,9.503

## NCc1ccoc1

ion formed,atom,proton affinity (eV)
[NH3+]Cc1ccoc1,N,9.469

## NCc1cocc1C=O

ion formed,atom,proton affinity (eV)
[NH3+]Cc1cocc1C=O,N,9.886